**Effects of one substituent (computed, gas phase, 298.15 K, ±0.5 kcal/mol)**

Bond dissociation enthalpy

{"substituent": "phenyl", "molecule": "COc1ccc(-c2ccccc2)nn1", "product": "COc1c[c]c(-c2ccccc2)nn1 + [H]", "bond_dissociation_enthalpy_kcal_per_mol": 110.2}
{"substituent": "isopropyl", "molecule": "COc1ccc(C(C)C)nn1", "product": "COc1c[c]c(C(C)C)nn1 + [H]", "bond_dissociation_enthalpy_kcal_per_mol": 110.6}
{"substituent": "aminomethyl", "molecule": "COc1ccc(CN)nn1", "product": "COc1c[c]c(CN)nn1 + [H]", "bond_dissociation_enthalpy_kcal_per_mol": 111.5}
{"substituent": "hydroxymethyl", "molecule": "COc1ccc(CO)nn1", "product": "COc1c[c]c(CO)nn1 + [H]", "bond_dissociation_enthalpy_kcal_per_mol": 111.8}
{"substituent": "methylthio", "molecule": "COc1ccc(SC)nn1", "product": "COc1c[c]c(SC)nn1 + [H]", "bond_dissociation_enthalpy_kcal_per_mol": 111.9}
{"substituent": "ethynyl", "molecule": "C#Cc1ccc(OC)nn1", "product": "C#Cc1[c]cc(OC)nn1 + [H]", "bond_dissociation_enthalpy_kcal_per_mol": 112.4}
{"substituent": "bromo", "molecule": "COc1ccc(Br)nn1", "product": "COc1c[c]c(Br)nn1 + [H]", "bond_dissociation_enthalpy_kcal_per_mol": 112.9}
{"substituent": "trifluoromethyl", "molecule": "COc1ccc(C(F)(F)F)nn1", "product": "COc1c[c]c(C(F)(F)F)nn1 + [H]", "bond_dissociation_enthalpy_kcal_per_mol": 113.0}
{"substituent": "acetoxy", "molecule": "COc1ccc(OC(C)=O)nn1", "product": "COc1c[c]c(OC(C)=O)nn1 + [H]", "bond_dissociation_enthalpy_kcal_per_mol": 113.0}
{"substituent": "chloro", "molecule": "COc1ccc(Cl)nn1", "product": "COc1c[c]c(Cl)nn1 + [H]", "bond_dissociation_enthalpy_kcal_per_mol": 113.0}
{"substituent": "methoxycarbonyl", "molecule": "COC(=O)c1ccc(OC)nn1", "product": "COC(=O)c1[c]cc(OC)nn1 + [H]", "bond_dissociation_enthalpy_kcal_per_mol": 113.7}
{"substituent": "nitro", "molecule": "COc1ccc([N+](=O)[O-])nn1", "product": "COc1c[c]c([N+](=O)[O-])nn1 + [H]", "bond_dissociation_enthalpy_kcal_per_mol": 114.2}

{"substituent": "H", "molecule": "COC(C)(OC)P(C)C", "product": "[CH2]OC(C)(OC)P(C)C + [H]", "bond_dissociation_enthalpy_kcal_per_mol": 96.0}
{"substituent": "acetamido", "molecule": "COC(CNC(C)=O)(OC)P(C)C", "product": "[CH2]OC(CNC(C)=O)(OC)P(C)C + [H]", "bond_dissociation_enthalpy_kcal_per_mol": 96.0}
{"substituent": "oxiranyl", "molecule": "COC(CC1CO1)(OC)P(C)C", "product": "[CH2]OC(CC1CO1)(OC)P(C)C + [H]", "bond_dissociation_enthalpy_kcal_per_mol": 96.1}
{"substituent": "cyclobutyl", "molecule": "COC(CC1CCC1)(OC)P(C)C", "product": "[CH2]OC(CC1CCC1)(OC)P(C)C + [H]", "bond_dissociation_enthalpy_kcal_per_mol": 96.2}
{"substituent": "silyl", "molecule": "COC(C[SiH3])(OC)P(C)C", "product": "[CH2]OC(C[SiH3])(OC)P(C)C + [H]", "bond_dissociation_enthalpy_kcal_per_mol": 96.3}
{"substituent": "chloromethyl", "molecule": "COC(CCCl)(OC)P(C)C", "product": "[CH2]OC(CCCl)(OC)P(C)C + [H]", "bond_dissociation_enthalpy_kcal_per_mol": 96.6}
{"substituent": "hydroxy", "molecule": "COC(CO)(OC)P(C)C", "product": "[CH2]OC(CO)(OC)P(C)C + [H]", "bond_dissociation_enthalpy_kcal_per_mol": 97.1}
{"substituent": "methoxy", "molecule": "COCC(OC)(OC)P(C)C", "product": "[CH2]OC(COC)(OC)P(C)C + [H]", "bond_dissociation_enthalpy_kcal_per_mol": 97.5}

Proton affinity

{"substituent": "cyano", "molecule": "N#CCOC(=O)C(O)C1CC1", "product": "N#CC[OH+]C(=O)C(O)C1CC1", "proton_affinity_kcal_per_mol": 174.1}
{"substituent": "nitro", "molecule": "O=C(OC[N+](=O)[O-])C(O)C1CC1", "product": "O=C([OH+]C[N+](=O)[O-])C(O)C1CC1", "proton_affinity_kcal_per_mol": 175.5}
{"substituent": "bromo", "molecule": "O=C(OCBr)C(O)C1CC1", "product": "O=C([OH+]CBr)C(O)C1CC1", "proton_affinity_kcal_per_mol": 179.7}
{"substituent": "fluoro", "molecule": "O=C(OCF)C(O)C1CC1", "product": "O=C([OH+]CF)C(O)C1CC1", "proton_affinity_kcal_per_mol": 179.9}
{"substituent": "methylsulfonyl", "molecule": "CS(=O)(=O)COC(=O)C(O)C1CC1", "product": "CS(=O)(=O)C[OH+]C(=O)C(O)C1CC1", "proton_affinity_kcal_per_mol": 182.0}
{"substituent": "ethynyl", "molecule": "C#CCOC(=O)C(O)C1CC1", "product": "C#CC[OH+]C(=O)C(O)C1CC1", "proton_affinity_kcal_per_mol": 185.8}
{"substituent": "methoxy", "molecule": "COCOC(=O)C(O)C1CC1", "product": "COC[OH+]C(=O)C(O)C1CC1", "proton_affinity_kcal_per_mol": 186.0}
{"substituent": "carbamoyl", "molecule": "NC(=O)COC(=O)C(O)C1CC1", "product": "NC(=O)C[OH+]C(=O)C(O)C1CC1", "proton_affinity_kcal_per_mol": 189.9}
{"substituent": "cyclopropyl", "molecule": "O=C(OCC1CC1)C(O)C1CC1", "product": "O=C([OH+]CC1CC1)C(O)C1CC1", "proton_affinity_kcal_per_mol": 191.3}
{"substituent": "acetyl", "molecule": "CC(=O)COC(=O)C(O)C1CC1", "product": "CC(=O)C[OH+]C(=O)C(O)C1CC1", "proton_affinity_kcal_per_mol": 191.6}
{"substituent": "hydroxymethyl", "molecule": "O=C(OCCO)C(O)C1CC1", "product": "O=C([OH+]CCO)C(O)C1CC1", "proton_affinity_kcal_per_mol": 191.8}
{"substituent": "phenyl", "molecule": "O=C(OCc1ccccc1)C(O)C1CC1", "product": "O=C([OH+]Cc1ccccc1)C(O)C1CC1", "proton_affinity_kcal_per_mol": 192.3}